Geometry and vibrations of C[C@@]12CNCC[C@@H]1CSC2, C8H15NS, calculated (isolated molecules, Å, at the energy minimum):

Frequencies (harmonic, cm-1): 112, 160, 195, 231, 282, 308, 328, 368, 401, 430, 458, 517, 565, 619, 708, 754, 762, 823, 846, 894, 906, 925, 944, 955, 1007, 1018, 1050, 1064, 1078, 1087, 1171, 1174, 1186, 1199, 1219, 1244, 1259, 1276, 1291, 1315, 1342, 1350, 1367, 1393, 1410, 1428, 1481, 1486, 1494, 1496, 1501, 1509, 1511, 1516, 2927, 2927, 3016, 3028, 3039, 3062, 3063, 3066, 3086, 3089, 3100, 3112, 3118, 3126, 3542
Zero-point energy: 590 kJ/mol
Entropy at 298.15 K (vibrations below 60 cm^-1 counted as 60): 388.4 J/(mol K)
Rotational constants (GHz): 1.805, 1.025, 0.875

25
C[C@@]12CNCC[C@@H]1CSC2 C8H15NS
S 2.604 -0.779 0.161
H 0.375 2.208 1.543
N -0.967 1.258 -1.400
C 1.245 -0.741 -1.054
H 2.017 0.392 2.183
C -0.898 2.064 -0.188
H -0.805 3.112 -0.468
H -0.697 -2.742 -0.726
H -0.596 -0.002 1.703
C 0.305 1.621 0.625
C 0.217 0.138 0.982
H 0.398 -2.648 0.649
C 1.527 -0.368 1.577
C -1.209 -0.140 -1.082
C -0.064 -0.730 -0.259
H 1.328 0.152 -1.669
H -1.808 1.960 0.426
H -1.291 -2.150 0.828
H 1.377 -1.256 2.187
H -1.312 -0.702 -2.013
H -1.697 1.601 -2.009
H -2.140 -0.278 -0.507
H 1.213 1.804 0.048
H 1.314 -1.623 -1.689
C -0.435 -2.151 0.153